Computed geometry (gas phase, Å, at the energy minimum)

39
C13H19ClN4OS
C 3.094 2.319 1.823
H 3.238 1.766 2.752
H 0.183 2.828 3.142
C -2.843 -3.599 -1.765
H -0.841 -0.067 -2.562
H -4.659 -4.499 -2.569
H 0.002 1.469 -2.367
H -3.066 -1.082 0.112
C 0.547 1.193 0.233
H -0.787 1.044 1.914
H 3.964 0.721 0.688
H -2.583 -0.463 -1.450
H 3.122 1.908 -0.289
C 1.857 0.437 0.520
H -0.937 -0.732 0.994
O -4.979 -2.606 -1.924
H 2.027 3.918 2.748
C -0.896 -0.793 -0.091
C -4.275 -3.572 -2.117
H -0.851 2.558 1.020
H 0.871 2.023 -0.402
H 2.032 -0.236 -0.319
H 0.641 -2.217 0.278
N -0.000 -1.947 -0.455
H 1.603 3.703 1.060
C -0.170 1.806 1.436
H 0.876 -0.070 -2.187
C -0.817 -2.933 -0.970
N -2.165 -4.716 -2.023
C -0.069 0.448 -1.994
N -0.431 0.479 -0.585
H 3.958 2.976 1.696
S -0.593 -4.524 -1.554
Cl 1.740 -0.674 1.939
C -2.119 -2.555 -1.159
C -2.303 -1.158 -0.660
N 0.726 2.336 2.450
C 1.835 3.161 1.988
C 3.072 1.347 0.650
SMILES: CN([C@H]1Cc2c(C=O)nsc2N1)[C@H]1CNCCC[C@H]1Cl

39
C13H19ClN4OS
Cl 2.735 1.079 0.231
S -1.111 3.991 2.299
C -2.992 2.484 2.692
H -0.588 -1.567 -1.423
C -4.238 1.998 3.310
H 1.722 -1.536 0.535
H -0.101 -2.776 -0.243
C -2.255 1.828 1.689
H 0.643 -3.627 -2.159
C 1.025 -1.000 -0.112
H 0.388 -1.308 -3.325
H 0.912 -1.087 2.503
C 2.976 -0.700 -1.769
H 3.354 -1.741 -3.576
H -2.428 -0.328 1.418
H 1.269 -2.654 -4.027
C 1.250 -1.973 -3.177
N -0.394 2.016 0.345
H -0.936 0.386 -0.871
O -4.767 0.956 2.989
H -3.041 0.639 0.084
H -0.566 -0.158 2.744
H 3.797 0.005 -1.887
N -2.502 3.645 3.123
H -4.657 2.653 4.088
C -0.855 0.592 0.193
C 0.352 -0.218 2.160
H 0.949 0.675 2.369
N 1.086 -2.745 -1.951
C 2.538 -1.150 -3.159
C 0.283 -2.050 -0.958
H 2.416 -0.280 -3.807
C -1.149 2.565 1.357
C -2.271 0.588 0.853
H 1.276 0.633 -1.546
N 0.023 -0.393 0.758
H 0.607 2.139 0.390
C 1.890 -0.029 -0.933
H 3.361 -1.551 -1.207
SMILES: CN([C@H]1Cc2c(C=O)nsc2N1)[C@H]1CNCCC[C@@H]1Cl

29
C9H12FN5OS
H 1.271 2.039 0.423
C 0.468 0.214 -2.116
O -0.866 -0.112 2.838
H -0.496 -2.064 -1.280
C 2.893 -1.118 -1.044
C 0.374 -1.796 -0.689
N 2.086 -0.129 -0.358
N 3.948 -0.213 -3.269
H -0.369 2.388 1.004
H 0.215 -2.092 0.345
C -2.049 0.489 2.540
N -2.170 -0.891 0.419
C -1.541 0.342 -0.033
C -2.492 0.364 1.100
H -2.807 0.114 3.224
S 1.829 -2.595 -1.407
C 0.213 1.913 0.220
C 0.684 -0.289 -0.731
H -0.302 -0.039 2.049
H -2.912 -1.160 -0.216
H -1.879 0.768 -0.976
N 0.162 0.635 -3.149
F -1.973 1.867 2.777
H 2.136 -0.300 0.640
H 3.718 -1.414 -0.401
H -0.021 2.380 -0.741
H -3.454 0.821 0.907
N -0.123 0.475 0.218
C 3.460 -0.596 -2.294
SMILES: CN([C@H]1N[C@H]1[C@@H](O)F)[C@]1(C#N)CS[C@@H](C#N)N1

29
C9H12FN5OS
O 3.534 -0.850 1.194
C 0.322 -0.257 2.037
F 4.035 -0.655 -0.994
N 1.049 -1.097 -1.446
C -2.417 1.790 -2.828
N -1.338 0.420 -1.192
H 2.305 -2.562 -0.379
N 0.141 -0.095 0.592
C -2.236 -0.628 0.740
H -0.089 -2.169 0.076
H -3.397 0.529 -1.485
N -2.983 -1.409 1.150
C 0.530 -1.291 -0.103
H -0.357 -1.006 2.462
H -0.493 0.837 -1.570
N -2.332 2.279 -3.872
H -1.849 1.682 1.872
H 2.655 0.481 -0.122
C -1.491 1.734 0.847
H 0.155 0.693 2.539
S -2.778 2.469 -0.187
H 0.778 -1.861 -2.051
C -2.523 1.177 -1.507
C 1.961 -1.536 -0.391
H -0.571 2.312 0.797
H 4.223 -0.215 1.407
C -1.204 0.338 0.252
C 3.025 -0.541 -0.054
H 1.347 -0.568 2.218
SMILES: CN([C@H]1N[C@H]1[C@@H](O)F)[C@@]1(C#N)CS[C@@H](C#N)N1

46
C13H28N2O2Si
C 2.230 0.706 0.956
C 1.190 2.165 -2.740
H -2.575 -2.373 1.520
H 2.848 -0.055 1.427
O 1.684 1.397 -1.661
H 1.264 -2.475 3.702
H -0.742 -3.083 -2.295
C -0.509 -0.112 2.057
H -1.121 3.815 -0.813
C -0.639 2.955 -1.276
H 0.560 -1.890 -2.182
H 1.841 1.353 1.754
H 0.604 -3.335 -1.181
H 0.490 2.581 0.382
C 0.442 3.397 -2.251
H 0.638 -2.903 1.437
H -1.057 -1.814 3.282
C 1.074 -1.601 3.080
H 1.143 4.062 -1.745
N -0.119 2.064 -0.243
C -2.286 -0.530 -1.019
Si -0.995 -1.678 -0.266
C -1.982 -2.893 0.766
H 2.092 -1.979 1.153
H -0.424 -0.466 4.221
H -2.048 -0.259 -2.049
H 0.506 1.559 -3.355
C 1.094 -1.922 1.585
H -2.681 -3.414 0.108
H -1.380 -3.648 1.271
C -0.318 -1.010 3.282
C 0.260 -0.803 0.881
H -0.081 0.402 -1.438
N 1.201 0.070 0.145
H -2.383 0.392 -0.443
H 2.868 1.298 0.306
H 1.830 -0.851 3.320
O -0.080 4.140 -3.337
H -1.561 0.064 1.829
H -0.077 0.870 2.247
H -1.409 2.409 -1.833
H 2.042 2.447 -3.353
H -0.739 3.600 -3.781
H -3.258 -1.026 -1.030
C 0.624 0.956 -0.814
C -0.059 -2.581 -1.608
SMILES: CN([C@H]1NC[C@H](O)CO1)C1([Si](C)(C)C)CCCC1

46
C13H23FN6O2S
H -0.613 3.626 2.692
H -0.445 4.994 0.719
C 0.074 -4.837 0.385
C -0.574 3.112 -0.313
C 0.763 2.492 0.081
N 0.319 -1.792 -2.821
H -0.351 0.274 -0.964
H 1.940 -4.356 -2.828
N -0.128 -5.908 0.765
O 0.292 -2.199 1.955
H 0.199 -4.615 -2.701
C 0.603 0.122 -1.466
C 0.403 -0.334 -2.913
O 2.210 -2.929 1.246
H -3.018 2.466 2.971
S 1.530 1.663 -1.359
N -0.533 0.779 1.370
C -1.506 3.702 2.069
C -1.140 4.153 0.652
C 0.317 -3.457 -0.073
H -0.486 0.087 -3.372
H -2.099 4.503 2.513
H 1.487 3.287 0.287
H -0.446 3.593 -1.283
C 0.689 1.575 1.316
H 1.559 0.918 1.313
C -2.297 2.390 2.154
C 1.331 -2.107 -1.818
H -2.139 0.298 2.564
H 2.298 -2.178 -2.325
F -0.900 -2.831 -0.169
H -1.294 2.304 -0.450
N 1.015 -2.759 1.159
H 0.775 2.195 2.212
H 1.318 -5.455 -1.598
H -2.046 4.548 0.185
H 2.242 -0.753 -0.570
C -1.463 1.143 2.431
H -0.585 -2.031 -2.426
N 1.111 -3.404 -1.197
H 1.270 -0.064 -3.521
C 1.124 -4.528 -2.130
H -2.878 2.241 1.240
H -0.294 -0.196 1.469
N 1.306 -1.024 -0.841
H -0.939 1.290 3.388
SMILES: CN([C@H]1NC[C@H](S[C@H]2CCCCCNC2)N1)[C@@](F)(C#N)[N+](=O)[O-]